Calculated isomers (isolated molecules, 298.15 K, ±0.6 kcal/mol):

**C9H19NO2**

isomer: enthalpy above the lowest of these (kcal/mol)
CC(=O)NC[C@@H](CO)C(C)(C)C: 3.4
CC(C)(C)C[C@@H](CN)CC(=O)O: 0.0
CC(C)[C@@H](CCN)CCC(=O)O: 4.3
COC(=O)C[C@@H](C)CCN(C)C: 21.5
CCC[C@@H](COC(C)=O)N(C)C: 22.0
CC(C)(C)CCCCC[N+](=O)[O-]: 69.8
CC(C)(C)CN(C=O)CCCO: 10.4
CC(C)(C)CC(=N)OCCCO: 20.4

**C10H16O3**

C#CCC[C@@H](C)OC(=O)CCCO: 44.0
CC(C)(C)[C@@H]1COC(=O)[C@H]1[C@@H]1CO1: 29.6
COC(=O)[C@H]1CC[C@H](C(C)=O)CC1: 0.0
C=C[C@@H](CC)OC/C=C/OC(C)=O: 43.0
C=C(C)C[C@@H](CC(C)=O)OC(C)=O: 11.7